**Conformers of NS(=O)(=O)[C@@]1(/C=C/c2cccs2)SCC[C@@]2(Br)NCC[C@@H]21 (computed, isolated molecules, atoms numbered as in the SMILES, hydrogens last, from a machine-learned potential, ±0.1 kcal/mol)**

conformer	shape	relative energy (kcal/mol)
1	H22-N1-S2-O3 -52°; N1-S2-C5-C6 -68°; S2-C5-C6-C7 101°; C6-C7-C8-C9 -177°; S2 on C5 equatorial; C6 on C5 axial; Br17 on C16 axial; N18 on C16 equatorial; C20 on C21 equatorial	0.00
2	H22-N1-S2-O3 -177°; N1-S2-C5-C6 -61°; S2-C5-C6-C7 126°; C6-C7-C8-C9 -178°	2.26
3	H22-N1-S2-O3 -177°; N1-S2-C5-C6 -62°; S2-C5-C6-C7 124°; C6-C7-C8-C9 -10°	3.50
4	H22-N1-S2-O3 -53°; N1-S2-C5-C6 174°; S2-C5-C6-C7 93°; C6-C7-C8-C9 -14°; S2 on C5 equatorial; C6 on C5 axial; Br17 on C16 axial; N18 on C16 equatorial; C20 on C21 equatorial	3.62
5	H22-N1-S2-O3 50°; N1-S2-C5-C6 -55°; S2-C5-C6-C7 -45°; C6-C7-C8-C9 14°	4.34